Electron affinities of radicals (computed, gas phase, 298.15 K, machine-learned potential, ±0.03 eV)

| radical | anion | electron affinity (eV) |
| --- | --- | --- |
| N#C[CH]CC(O)(O)Cc1ccccc1 | N#C[CH-]CC(O)(O)Cc1ccccc1 | 2.029 |
| N#CCCC([O])(O)Cc1ccccc1 | N#CCCC([O-])(O)Cc1ccccc1 | 3.276 |